Enthalpies of homolysis, calculated (isolated molecules, 298.15 K, some bonds left out, from a machine-learned potential, ±0.5 kcal/mol):

CC1CCN(S(C)(=O)=O)CC1

| bond | radicals formed | enthalpy of homolysis (kcal/mol) |
| --- | --- | --- |
| C-C | [CH3] + CS(=O)(=O)N1CC[CH]CC1 | 89.8 |
| N-S | CC1CC[N]CC1 + C[S](=O)=O | 73.0 |
| C-S | CC1CCN([S](=O)=O)CC1 + [CH3] | 73.4 |
| C-H | [CH2]C1CCN(S(C)(=O)=O)CC1 + [H] | 102.3 |
| C-H | C[C]1CCN(S(C)(=O)=O)CC1 + [H] | 97.6 |
| C-H | CC1[CH]CN(S(C)(=O)=O)CC1 + [H] | 101.1 |
| C-H | CC1C[CH]N(S(C)(=O)=O)CC1 + [H] | 94.6 |
| C-H | [CH2]S(=O)(=O)N1CCC(C)CC1 + [H] | 103.4 |

CC1CCN(S)CC1

| bond | radicals formed | enthalpy of homolysis (kcal/mol) |
| --- | --- | --- |
| C-C | [CH3] + SN1CC[CH]CC1 | 85.0 |
| N-S | CC1CC[N]CC1 + [SH] | 58.6 |
| C-H | [CH2]C1CCN(S)CC1 + [H] | 97.2 |
| C-H | C[C]1CCN(S)CC1 + [H] | 95.4 |
| C-H | CC1[CH]CN(S)CC1 + [H] | 95.8 |
| C-H | CC1C[CH]N(S)CC1 + [H] | 89.0 |
| S-H | CC1CCN([S])CC1 + [H] | 65.7 |

CC1CCN([N+](=O)[O-])CC1

| bond | radicals formed | enthalpy of homolysis (kcal/mol) |
| --- | --- | --- |
| C-C | [CH3] + O=[N+]([O-])N1CC[CH]CC1 | 89.4 |
| C-H | [CH2]C1CCN([N+](=O)[O-])CC1 + [H] | 102.1 |
| C-H | C[C]1CCN([N+](=O)[O-])CC1 + [H] | 97.3 |
| C-H | CC1[CH]CN([N+](=O)[O-])CC1 + [H] | 100.7 |
| C-H | CC1C[CH]N([N+](=O)[O-])CC1 + [H] | 93.0 |
| N-N | CC1CC[N]CC1 + O=[N+][O-] | 49.0 |

CCC1CCN(Br)CC1

| bond | radicals formed | enthalpy of homolysis (kcal/mol) |
| --- | --- | --- |
| C-C | [CH3] + [CH2]C1CCN(Br)CC1 | 89.5 |
| C-C | [CH2]C + BrN1CC[CH]CC1 | 88.3 |
| Br-N | CCC1CC[N]CC1 + [Br] | 49.2 |
| C-H | [CH2]CC1CCN(Br)CC1 + [H] | 101.0 |
| C-H | C[CH]C1CCN(Br)CC1 + [H] | 98.8 |
| C-H | CC[C]1CCN(Br)CC1 + [H] | 97.8 |
| C-H | CCC1[CH]CN(Br)CC1 + [H] | 100.4 |

CCC1CCN(C(F)(F)F)CC1

| bond | radicals formed | enthalpy of homolysis (kcal/mol) |
| --- | --- | --- |
| C-C | [CH3] + [CH2]C1CCN(C(F)(F)F)CC1 | 89.5 |
| C-C | [CH2]C + FC(F)(F)N1CC[CH]CC1 | 88.4 |
| C-N | CCC1CC[N]CC1 + F[C](F)F | 97.7 |
| C-F | CCC1CCN([C](F)F)CC1 + [F] | 127.8 |
| C-H | [CH2]CC1CCN(C(F)(F)F)CC1 + [H] | 101.0 |
| C-H | C[CH]C1CCN(C(F)(F)F)CC1 + [H] | 98.9 |
| C-H | CC[C]1CCN(C(F)(F)F)CC1 + [H] | 97.8 |
| C-H | CCC1[CH]CN(C(F)(F)F)CC1 + [H] | 100.8 |
| C-H | CCC1C[CH]N(C(F)(F)F)CC1 + [H] | 95.2 |

CCC1CCN(C(N)=O)CC1

| bond | radicals formed | enthalpy of homolysis (kcal/mol) |
| --- | --- | --- |
| C-C | [CH3] + [CH2]C1CCN(C(N)=O)CC1 | 89.7 |
| C-C | [CH2]C + NC(=O)N1CC[CH]CC1 | 87.8 |
| C-N | CCC1CC[N]CC1 + N[C]=O | 89.6 |
| C-N | CCC1CCN([C]=O)CC1 + [NH2] | 94.2 |
| C-H | [CH2]CC1CCN(C(N)=O)CC1 + [H] | 100.9 |
| C-H | C[CH]C1CCN(C(N)=O)CC1 + [H] | 98.8 |
| C-H | CC[C]1CCN(C(N)=O)CC1 + [H] | 97.7 |
| C-H | CCC1[CH]CN(C(N)=O)CC1 + [H] | 100.6 |
| C-H | CCC1C[CH]N(C(N)=O)CC1 + [H] | 91.8 |
| N-H | CCC1CCN(C([NH])=O)CC1 + [H] | 106.3 |

CCC1CCN(C2CC2)CC1

| bond | radicals formed | enthalpy of homolysis (kcal/mol) |
| --- | --- | --- |
| C-C | [CH3] + [CH2]C1CCN(C2CC2)CC1 | 84.4 |
| C-C | [CH2]C + [CH]1CCN(C2CC2)CC1 | 83.2 |
| C-N | CCC1CC[N]CC1 + [CH]1CC1 | 87.1 |
| C-H | [CH2]CC1CCN(C2CC2)CC1 + [H] | 96.3 |
| C-H | C[CH]C1CCN(C2CC2)CC1 + [H] | 93.8 |
| C-H | CC[C]1CCN(C2CC2)CC1 + [H] | 92.8 |
| C-H | CCC1[CH]CN(C2CC2)CC1 + [H] | 95.5 |
| C-H | CCC1C[CH]N(C2CC2)CC1 + [H] | 88.8 |
| C-H | CCC1CCN([C]2CC2)CC1 + [H] | 94.5 |
| C-H | CCC1CCN(C2[CH]C2)CC1 + [H] | 104.5 |

CCC1CCN(CN)CC1

| bond | radicals formed | enthalpy of homolysis (kcal/mol) |
| --- | --- | --- |
| C-C | [CH3] + [CH2]C1CCN(CN)CC1 | 89.5 |
| C-C | [CH2]C + NCN1CC[CH]CC1 | 88.2 |
| C-N | CCC1CC[N]CC1 + [CH2]N | 76.9 |
| C-N | [CH2]N1CCC(CC)CC1 + [NH2] | 81.5 |
| C-H | [CH2]CC1CCN(CN)CC1 + [H] | 101.4 |
| C-H | C[CH]C1CCN(CN)CC1 + [H] | 98.8 |
| C-H | CC[C]1CCN(CN)CC1 + [H] | 97.8 |
| C-H | CCC1[CH]CN(CN)CC1 + [H] | 100.4 |
| C-H | CCC1C[CH]N(CN)CC1 + [H] | 92.1 |
| C-H | CCC1CCN([CH]N)CC1 + [H] | 93.8 |
| N-H | CCC1CCN(C[NH])CC1 + [H] | 101.0 |